Conformers (computed, isolated molecules, atoms numbered as in the SMILES, hydrogens last, machine-learned potential, ±0.1 kcal/mol):

**COCCC[C@H](Cl)c1ccccc1**

| conformer | shape | ΔE (kcal/mol) |
| --- | --- | --- |
| 1 | C1-O2-C3-C4 -180°; O2-C3-C4-C5 -67°; C3-C4-C5-C6 76°; C4-C5-C6-Cl7 -176°; C5-C6-C8-C9 68° | 0.00 |
| 2 | C1-O2-C3-C4 180°; O2-C3-C4-C5 62°; C3-C4-C5-C6 -179°; C4-C5-C6-Cl7 -63°; C5-C6-C8-C9 60° | 0.25 |
| 3 | C1-O2-C3-C4 178°; O2-C3-C4-C5 -63°; C3-C4-C5-C6 178°; C4-C5-C6-Cl7 -177°; C5-C6-C8-C9 -118° | 0.25 |
| 4 | C1-O2-C3-C4 180°; O2-C3-C4-C5 53°; C3-C4-C5-C6 57°; C4-C5-C6-Cl7 179°; C5-C6-C8-C9 55° | 0.33 |
| 5 | C1-O2-C3-C4 178°; O2-C3-C4-C5 62°; C3-C4-C5-C6 -180°; C4-C5-C6-Cl7 -176°; C5-C6-C8-C9 -122° | 0.41 |

**CC(=O)Nc1cccc(C(=O)OCC2CC2)c1**

| conformer | shape | ΔE (kcal/mol) |
| --- | --- | --- |
| 1 | C1-C2-N4-C5 176°; C2-N4-C5-C6 1°; C8-C9-C10-O11 178°; C9-C10-O12-C13 180°; C10-O12-C13-C14 -79° | 0.00 |
| 2 | C1-C2-N4-C5 176°; C2-N4-C5-C6 6°; C8-C9-C10-O11 -180°; C9-C10-O12-C13 179°; C10-O12-C13-C14 -94° | 0.03 |
| 3 | C1-C2-N4-C5 -177°; C2-N4-C5-C6 -3°; C8-C9-C10-O11 179°; C9-C10-O12-C13 -179°; C10-O12-C13-C14 -180° | 0.08 |
| 4 | C1-C2-N4-C5 175°; C2-N4-C5-C6 5°; C8-C9-C10-O11 -2°; C9-C10-O12-C13 178°; C10-O12-C13-C14 -95° | 0.40 |
| 5 | C1-C2-N4-C5 -178°; C2-N4-C5-C6 174°; C8-C9-C10-O11 -2°; C9-C10-O12-C13 -180°; C10-O12-C13-C14 175° | 1.02 |

**CC(C)CC(=S)c1ccc([N+](=O)[O-])cc1**

| conformer | shape | ΔE (kcal/mol) |
| --- | --- | --- |
| 1 | C1-C2-C4-C5 -59°; C2-C4-C5-S6 116°; C4-C5-C7-C8 153°; C9-C10-N11-O12 180° | 0.00 |
| 2 | C1-C2-C4-C5 -176°; C2-C4-C5-S6 78°; C4-C5-C7-C8 146°; C9-C10-N11-O12 -3° | 0.77 |
| 3 | C1-C2-C4-C5 -174°; C2-C4-C5-S6 63°; C4-C5-C7-C8 -153°; C9-C10-N11-O12 -1° | 0.81 |

**CCNC(=S)N[Si](C)(C)C**

| conformer | shape | ΔE (kcal/mol) |
| --- | --- | --- |
| 1 | C1-C2-N3-C4 -84°; C2-N3-C4-S5 -4°; N3-C4-N6-Si7 179°; C4-N6-Si7-C8 -180° | 0.00 |
| 2 | C1-C2-N3-C4 180°; C2-N3-C4-S5 180°; N3-C4-N6-Si7 180°; C4-N6-Si7-C8 -63° | 0.09 |
| 3 | C1-C2-N3-C4 -176°; C2-N3-C4-S5 2°; N3-C4-N6-Si7 -179°; C4-N6-Si7-C8 64° | 0.33 |
| 4 | C1-C2-N3-C4 -77°; C2-N3-C4-S5 175°; N3-C4-N6-Si7 -178°; C4-N6-Si7-C8 -64° | 0.46 |
| 5 | C1-C2-N3-C4 -84°; C2-N3-C4-S5 -6°; N3-C4-N6-Si7 -5°; C4-N6-Si7-C8 -58° | 1.76 |

**CC#CCC(=O)C[C@H](O)C1CCC1**

| conformer | shape | ΔE (kcal/mol) |
| --- | --- | --- |
| 1 | C3-C4-C5-O6 -125°; C4-C5-C7-C8 -172°; C5-C7-C8-O9 -61°; C7-C8-O9-H22 62°; C7-C8-C10-C11 173°; hydrogen bond O9-H···O6 2.07 Å | 0.00 |
| 2 | C3-C4-C5-O6 -119°; C4-C5-C7-C8 -172°; C5-C7-C8-O9 -60°; C7-C8-O9-H22 62°; C7-C8-C10-C11 173°; hydrogen bond O9-H···O6 2.06 Å | 0.03 |
| 3 | C3-C4-C5-O6 7°; C4-C5-C7-C8 -170°; C5-C7-C8-O9 -63°; C7-C8-O9-H22 63°; C7-C8-C10-C11 -172°; hydrogen bond O9-H···O6 2.10 Å | 1.08 |
| 4 | C3-C4-C5-O6 6°; C4-C5-C7-C8 -171°; C5-C7-C8-O9 -63°; C7-C8-O9-H22 63°; C7-C8-C10-C11 -75°; hydrogen bond O9-H···O6 2.10 Å | 1.74 |
| 5 | C3-C4-C5-O6 134°; C4-C5-C7-C8 -47°; C5-C7-C8-O9 -56°; C7-C8-O9-H22 -175°; C7-C8-C10-C11 -70° | 1.86 |

**Oc1ncccc1Cl**

| conformer | shape | ΔE (kcal/mol) |
| --- | --- | --- |
| 1 | H9-O1-C2-N3 0° | 0.00 |
| 2 | H9-O1-C2-N3 -180° | 1.81 |